Computed electron affinities of radicals (isolated molecules, 298.15 K, from a machine-learned potential, ±1.8 kJ/mol)

radical: anion; electron affinity (kJ/mol)
[NH]C(=N)CC1CCC1: N=C([NH-])CC1CCC1; 207
[NH]C(=N)CCCO: N=C([NH-])CCCO; 245
N=C(N)CCC[O]: N=C(N)CCC[O-]; 259
[NH]C(=N)CCN: N=C([NH-])CCN; 214
[NH]C(=N)CCl: N=C([NH-])CCl; 228
[NH]C(=N)CN: N=C([NH-])CN; 212
[NH]CC(=N)N: N=C(N)C[NH-]; 132
[NH]C(=N)COC(F)(F)F: N=C([NH-])COC(F)(F)F; 241